Bond dissociation enthalpy by substituent (calculated, isolated molecules, 298.15 K, machine-learned potential, ±1.8 kJ/mol):

substituent: molecule, product, bond dissociation enthalpy (kJ/mol)
- H: O=CCCCCO, [CH2]C=O + [CH2]CCO, 347
- methyl: CC(CC=O)CCO, C[CH]CCO + [CH2]C=O, 347
- methoxy: COC(CC=O)CCO, CO[CH]CCO + [CH2]C=O, 324
- trifluoromethoxy: O=CCC(CCO)OC(F)(F)F, [CH2]C=O + OCC[CH]OC(F)(F)F, 348
- aminomethyl: NCC(CC=O)CCO, NC[CH]CCO + [CH2]C=O, 335
- cyclobutyl: O=CCC(CCO)C1CCC1, [CH2]C=O + OCC[CH]C1CCC1, 340
- dimethylphosphino: CP(C)C(CC=O)CCO, CP(C)[CH]CCO + [CH2]C=O, 321
- dihydroxyboryl: O=CCC(CCO)B(O)O, [CH2]C=O + OCC[CH]B(O)O, 321